# Computed bond dissociation enthalpies (gas phase, 298.15 K, machine-learned potential, ±2 kJ/mol)

## OCCCCCC(F)F

bond: radicals formed, bond dissociation enthalpy (kJ/mol)
C-C: [CH2]O + [CH2]CCCC(F)F, 361
C-C: [CH2]CO + [CH2]CCC(F)F, 374
C-C: [CH2]CCO + [CH2]CC(F)F, 374
C-C: [CH2]CCCO + [CH2]C(F)F, 385
C-O: [OH] + [CH2]CCCCC(F)F, 394
C-H: O[CH]CCCCC(F)F + [H], 398
C-C: [CH2]CCCCO + F[CH]F, 402
C-H: OCC[CH]CCC(F)F + [H], 414
C-H: OCCC[CH]CC(F)F + [H], 415
C-H: OC[CH]CCCC(F)F + [H], 418
C-H: OCCCCC[C](F)F + [H], 423
C-H: OCCCC[CH]C(F)F + [H], 424
O-H: [O]CCCCCC(F)F + [H], 438
C-F: OCCCCC[CH]F + [F], 510

## O=CC1CCC(Br)C1

C-Br: O=CC1C[CH]CC1 + [Br], 291
C-C: [CH]=O + BrC1C[CH]CC1, 338
C-H: O=C[C]1CCC(Br)C1 + [H], 362
C-H: O=[C]C1CCC(Br)C1 + [H], 376
C-H: O=CC1[CH]C(Br)CC1 + [H], 395
C-H: O=CC1C[CH]C(Br)C1 + [H], 397
C-H: O=CC1CC[C](Br)C1 + [H], 405
C-H: O=CC1[CH]CC(Br)C1 + [H], 409